## Effects of one substituent (computed, gas phase, 298.15 K, from a machine-learned potential, ±0.6 kcal/mol)

### Bond dissociation enthalpy

substituent: molecule, product, bond dissociation enthalpy (kcal/mol)
- ethyl: CCC(O)(CC(F)(F)F)OC, [CH2]OC(O)(CC)CC(F)(F)F + [H], 97.3
- vinyl: C=CC(O)(CC(F)(F)F)OC, [CH2]OC(O)(C=C)CC(F)(F)F + [H], 97.4
- H: COC(O)CC(F)(F)F, [CH2]OC(O)CC(F)(F)F + [H], 97.7
- 4-aminophenyl: COC(O)(CC(F)(F)F)c1ccc(N)cc1, [CH2]OC(O)(CC(F)(F)F)c1ccc(N)cc1 + [H], 97.7
- 4-methylphenyl: COC(O)(CC(F)(F)F)c1ccc(C)cc1, [CH2]OC(O)(CC(F)(F)F)c1ccc(C)cc1 + [H], 97.8

### Hydrolysis of the C(=O)-N bond with O

substituent: molecule, product, reaction enthalpy (kcal/mol)
- isopropyl: CC(=O)CNC(=O)CC(C)C, CC(=O)CN + CC(C)CC(=O)O, 6.9
- tert-butyl: CC(=O)CNC(=O)CC(C)(C)C, CC(=O)CN + CC(C)(C)CC(=O)O, 7.0
- amino: CC(=O)CNC(=O)CN, CC(=O)CN + NCC(=O)O, 7.6
- methoxy: COCC(=O)NCC(C)=O, CC(=O)CN + COCC(=O)O, 9.8
- trifluoromethoxy: CC(=O)CNC(=O)COC(F)(F)F, CC(=O)CN + O=C(O)COC(F)(F)F, 10.7

### Proton affinity

substituent: molecule, product, proton affinity (kcal/mol)
- ethynyl: C#CN1CCC(C(=O)OC)C1, C#C[NH+]1CCC(C(=O)OC)C1, 218.7
- bromo: COC(=O)C1CCN(Br)C1, COC(=O)C1CC[NH+](Br)C1, 221.9
- vinyl: C=CN1CCC(C(=O)OC)C1, C=C[NH+]1CCC(C(=O)OC)C1, 228.4
- amino: COC(=O)C1CCN(N)C1, COC(=O)C1CC[NH+](N)C1, 230.8
- tert-butyl: COC(=O)C1CCN(C(C)(C)C)C1, COC(=O)C1CC[NH+](C(C)(C)C)C1, 241.8